Geometry and vibrations, computed (isolated molecules, Å, at the energy minimum)

C[Si](C)(C)[C@@H]1NCC[C@@H]([C@H](O)c2ccccn2)[C@H](CN)CN1, C16H30N4OSi

52
C[Si](C)(C)[C@@H]1NCC[C@@H]([C@H](O)c2ccccn2)[C@H](CN)CN1
H 3.682 0.081 1.569
N 0.676 0.753 1.503
H 2.200 -0.702 -2.013
C -0.871 -0.536 -1.003
H 1.062 -2.410 4.836
H -0.166 1.305 1.473
C -1.392 -1.627 1.257
H 3.274 0.553 5.013
H 1.913 -3.249 3.535
H -0.290 -1.463 -0.988
H 1.526 0.653 5.227
H -2.547 -1.303 -2.063
C 0.484 -0.446 2.333
H 3.443 -1.662 1.389
H 0.176 1.123 -3.085
H -2.020 -1.510 2.153
C -3.003 2.212 -4.454
H -0.258 -0.146 3.094
H 1.652 -0.440 0.119
H 4.475 -1.041 2.677
C 0.877 0.850 -2.297
C -2.391 1.023 -4.088
H -3.870 3.188 -1.344
N -2.867 1.448 -1.778
Si 2.099 -0.769 3.279
C 1.175 0.541 0.149
H -0.056 -1.157 -3.190
C 2.324 0.636 4.483
C -3.455 2.590 -2.147
C 1.955 -2.390 4.209
H 1.565 1.692 -2.170
C -1.782 -0.556 0.243
H -4.034 3.955 -3.698
H 0.275 -2.458 2.074
H -0.444 1.559 -0.810
H -1.953 0.356 -4.815
C -2.338 0.679 -2.738
C 0.131 0.641 -0.977
N 1.564 -0.376 -2.729
H -3.057 2.504 -5.493
N 0.027 -1.608 1.587
H 2.121 -0.194 -3.553
H 2.818 -2.536 4.861
H -2.812 -0.754 -0.056
C -1.712 -0.634 -2.294
H 2.310 1.589 3.953
H 1.947 1.290 -0.058
H -1.610 -2.608 0.829
O -1.013 -1.241 -3.362
C 3.558 -0.855 2.115
C -3.548 3.020 -3.463
H -1.818 0.427 0.708

Frequencies (harmonic, cm-1): 25, 30, 38, 54, 70, 90, 99, 126, 142, 147, 160, 167, 180, 190, 196, 209, 213, 222, 233, 244, 268, 277, 286, 310, 314, 338, 363, 377, 401, 410, 450, 466, 485, 524, 572, 591, 610, 615, 636, 665, 678, 691, 696, 703, 729, 747, 758, 762, 768, 779, 796, 820, 853, 862, 867, 872, 876, 885, 914, 924, 935, 970, 983, 990, 1010, 1016, 1018, 1052, 1058, 1068, 1077, 1093, 1100, 1128, 1137, 1147, 1160, 1170, 1188, 1190, 1224, 1239, 1244, 1265, 1272, 1282, 1284, 1289, 1292, 1295, 1310, 1318, 1326, 1342, 1355, 1360, 1380, 1387, 1394, 1403, 1416, 1430, 1458, 1460, 1463, 1464, 1469, 1471, 1479, 1489, 1492, 1494, 1500, 1503, 1505, 1511, 1531, 1616, 1638, 1656, 2903, 2947, 2992, 3001, 3004, 3016, 3021, 3025, 3028, 3035, 3050, 3063, 3083, 3091, 3100, 3103, 3104, 3105, 3109, 3118, 3120, 3165, 3187, 3208, 3225, 3497, 3510, 3547, 3566, 3589
Zero-point energy: 286.0 kcal/mol
Entropy at 298.15 K (vibrations below 60 cm^-1 counted as 60): 676.4 J/(mol K)
Rotational constants (GHz): 0.560, 0.129, 0.125

C[Si](C)(C)[C@@H]1NCC[C@H]([C@@H](O)c2ccccn2)[C@@H](CN)CN1, C16H30N4OSi

52
C[Si](C)(C)[C@@H]1NCC[C@H]([C@@H](O)c2ccccn2)[C@@H](CN)CN1
C -0.565 1.038 1.343
H -1.164 1.951 1.268
H -4.615 0.254 -0.298
N -0.819 0.088 -1.708
C 1.197 -0.729 -4.179
N -3.995 1.648 1.102
H -0.976 -0.452 -2.550
C 0.270 -1.509 4.765
H -2.680 -1.219 -0.259
H -0.265 -1.406 5.701
H -0.206 1.015 2.375
H -1.980 1.648 -0.945
H 1.967 -1.885 1.394
O -0.010 -1.844 0.104
C 0.148 -1.601 2.481
H 0.521 -0.223 -4.871
H -3.667 2.345 0.447
H 2.234 -1.359 -1.115
C 2.804 -0.563 -1.596
C 1.651 -1.667 4.757
H -3.418 1.723 1.929
H 3.648 1.518 -3.935
C -2.097 0.590 -1.186
C 0.188 1.131 -1.985
C -3.910 0.306 0.535
H -2.074 -0.192 2.130
H 3.360 -1.935 3.479
H 2.057 -1.074 -4.757
H -0.265 -1.200 -0.591
H 1.168 0.262 0.284
Si 1.752 0.405 -2.795
C 2.287 -1.804 3.532
H 2.142 2.383 -4.243
H 3.639 -1.019 -2.132
N 0.525 1.914 -0.810
C -2.534 -0.178 0.053
C 0.690 1.220 0.465
H -1.522 -2.301 1.412
C 1.525 -1.773 2.372
H 2.950 2.552 -2.684
H -4.273 -0.389 1.293
C 2.712 1.848 -3.482
H 1.392 1.813 1.056
C -0.749 -1.536 1.265
H 2.202 -1.685 5.686
H -0.104 2.696 -0.696
H 0.692 -1.617 -3.795
H -2.880 0.526 -1.947
H -0.205 1.861 -2.711
N -0.476 -1.475 3.659
H 3.219 0.082 -0.820
C -1.493 -0.187 1.202

Frequencies (harmonic, cm-1): 30, 36, 47, 62, 66, 78, 103, 129, 140, 145, 161, 179, 184, 186, 203, 210, 211, 228, 231, 235, 252, 262, 272, 281, 308, 333, 337, 382, 402, 410, 444, 464, 486, 515, 585, 602, 619, 627, 653, 676, 683, 690, 697, 705, 710, 761, 763, 772, 784, 787, 802, 845, 852, 856, 864, 864, 872, 876, 885, 907, 926, 942, 973, 985, 995, 1010, 1016, 1018, 1046, 1061, 1066, 1098, 1105, 1123, 1130, 1148, 1160, 1166, 1193, 1220, 1238, 1247, 1266, 1281, 1285, 1287, 1288, 1291, 1294, 1304, 1311, 1324, 1341, 1365, 1370, 1376, 1379, 1393, 1398, 1400, 1416, 1426, 1452, 1458, 1463, 1465, 1467, 1469, 1475, 1477, 1482, 1495, 1498, 1502, 1504, 1509, 1538, 1619, 1639, 1662, 2926, 2977, 3000, 3011, 3017, 3020, 3023, 3023, 3028, 3032, 3033, 3057, 3070, 3081, 3101, 3104, 3105, 3110, 3117, 3119, 3148, 3168, 3187, 3209, 3225, 3341, 3505, 3525, 3534, 3594
Zero-point energy: 285.9 kcal/mol
Entropy at 298.15 K (vibrations below 60 cm^-1 counted as 60): 678.9 J/(mol K)
Rotational constants (GHz): 0.335, 0.198, 0.146

NS(=O)(=O)[C@@H]1CC[C@@H](NC[C@@H]2CCCN2)CN1, C10H22N4O2S

39
NS(=O)(=O)[C@@H]1CC[C@@H](NC[C@@H]2CCCN2)CN1
H 0.285 2.340 -2.066
H 0.227 0.262 1.568
H 0.986 -1.871 -1.651
H -1.365 -1.993 -2.439
H -2.978 -3.590 0.717
H 1.641 0.877 2.400
C -2.330 -4.215 -1.240
H 2.210 -0.571 0.413
C 0.518 2.333 1.282
H 2.874 1.049 0.268
C 0.161 -1.520 -1.024
O 3.011 3.325 1.100
H -2.933 -1.140 -0.942
H -4.120 -3.171 -0.555
C -1.112 -2.250 -1.401
C -3.063 -3.248 -0.312
H -0.397 -4.102 -1.948
H 2.839 3.331 3.568
N 0.008 -0.093 -1.242
C 1.216 0.699 -1.045
H -0.408 3.451 -0.126
H -0.726 0.281 -0.653
C 0.842 2.169 -1.147
H 1.493 4.313 3.772
N -0.966 -3.694 -1.218
N 1.879 3.505 3.307
C -2.309 -1.912 -0.496
H -2.358 -5.246 -0.893
H 1.753 2.776 -1.166
H 1.903 0.459 -1.860
S 1.731 3.631 1.668
H -1.955 -1.538 0.466
C 1.945 0.479 0.287
H -0.254 2.528 2.028
O 1.079 4.874 1.378
N -0.044 2.513 -0.028
H 0.405 -1.795 0.012
H -2.773 -4.176 -2.245
C 1.085 0.929 1.465

Frequencies (harmonic, cm-1): 23, 33, 52, 57, 70, 91, 124, 142, 200, 204, 226, 252, 256, 285, 316, 348, 374, 412, 425, 447, 468, 490, 521, 545, 599, 618, 634, 648, 675, 741, 773, 783, 792, 846, 873, 891, 896, 898, 908, 918, 936, 946, 984, 1002, 1023, 1055, 1063, 1074, 1082, 1089, 1110, 1130, 1144, 1163, 1168, 1174, 1189, 1206, 1214, 1233, 1239, 1255, 1270, 1301, 1310, 1313, 1318, 1329, 1337, 1343, 1355, 1365, 1374, 1389, 1396, 1400, 1413, 1421, 1449, 1487, 1490, 1498, 1501, 1509, 1512, 1514, 1517, 1528, 1590, 2956, 2961, 2968, 3016, 3037, 3038, 3040, 3045, 3063, 3067, 3073, 3094, 3095, 3103, 3107, 3110, 3126, 3516, 3529, 3533, 3547, 3646
Zero-point energy: 216.2 kcal/mol
Entropy at 298.15 K (vibrations below 60 cm^-1 counted as 60): 557.6 J/(mol K)
Rotational constants (GHz): 1.175, 0.165, 0.161

NS(=O)(=O)[C@@H]1CC[C@H](NC[C@H]2CCCN2)CN1, C10H22N4O2S

39
NS(=O)(=O)[C@@H]1CC[C@H](NC[C@H]2CCCN2)CN1
C -0.420 -0.934 2.863
H -1.077 -1.625 -1.346
O 0.278 2.306 -1.455
H -0.748 0.067 -0.985
H 1.996 3.443 -3.935
H 0.338 -1.538 -3.341
H -3.618 -1.327 2.481
H 0.300 -1.533 3.421
H -2.426 1.314 2.436
H 2.928 -0.589 -0.311
C 0.254 -0.415 1.601
H 1.115 0.188 1.896
C 1.208 0.357 -3.042
H 1.719 0.706 -0.289
C -0.321 -0.839 -1.415
H -1.103 -0.100 4.730
H -0.037 -2.246 0.865
H 2.264 3.493 -2.282
H -1.799 -2.359 3.294
H -3.165 0.571 3.842
C -2.672 -0.848 2.239
C 0.922 -1.263 -0.627
C 2.019 -0.222 -0.786
H -0.439 0.260 1.079
H -0.399 1.111 3.664
N -1.563 -1.781 2.498
N 2.308 -0.019 -2.208
N 2.052 2.909 -3.079
S 0.645 2.073 -2.821
H 1.536 0.370 -4.084
N 0.688 -1.541 0.786
C -2.409 0.430 3.072
O -0.255 2.379 -3.892
H -0.826 -0.220 -3.440
H 1.295 -2.190 -1.071
C -1.015 0.212 3.689
H 3.089 0.607 -2.343
C 0.030 -0.597 -2.880
H -2.691 -0.610 1.176

Frequencies (harmonic, cm-1): 17, 37, 45, 56, 69, 103, 150, 167, 197, 214, 223, 249, 252, 281, 321, 350, 368, 383, 410, 448, 464, 468, 503, 525, 615, 644, 670, 688, 699, 719, 773, 795, 818, 826, 837, 875, 885, 903, 910, 912, 935, 955, 964, 1003, 1020, 1025, 1056, 1067, 1076, 1085, 1093, 1124, 1130, 1152, 1174, 1190, 1199, 1213, 1223, 1231, 1246, 1248, 1280, 1290, 1298, 1307, 1318, 1324, 1332, 1351, 1356, 1367, 1380, 1384, 1391, 1399, 1406, 1429, 1468, 1487, 1494, 1497, 1503, 1507, 1518, 1521, 1530, 1531, 1591, 2970, 3018, 3029, 3043, 3048, 3050, 3054, 3055, 3067, 3070, 3082, 3094, 3096, 3098, 3106, 3109, 3123, 3486, 3524, 3530, 3556, 3641
Zero-point energy: 216.4 kcal/mol
Entropy at 298.15 K (vibrations below 60 cm^-1 counted as 60): 554.2 J/(mol K)
Rotational constants (GHz): 0.808, 0.216, 0.202

C=C[C@@H](N/C=C/P(C)C)NC(C)=O, C9H17N2OP

30
C=C[C@@H](N/C=C/P(C)C)NC(C)=O
C 1.139 -3.495 -0.757
H 3.854 -1.300 -2.155
N 0.042 1.467 -0.779
C -2.665 0.878 0.366
H 1.759 -4.384 -0.640
H -4.532 0.189 1.097
H 0.363 -3.518 0.006
O -2.939 1.204 -0.777
H 1.245 3.224 0.688
C -3.491 -0.118 1.139
H 0.976 3.531 3.078
N -1.590 1.402 1.020
C -0.635 2.203 0.274
H 3.862 -3.052 -1.927
H 1.366 0.534 0.532
H -0.664 2.691 3.035
C 0.832 0.392 -0.402
H 2.616 -2.299 -2.941
P 2.174 -1.990 -0.538
C 0.361 2.853 1.191
C 1.015 -0.736 -1.106
C 0.216 3.024 2.503
H -0.596 1.255 -1.533
C 3.220 -2.178 -2.041
H -1.271 0.944 1.857
H 0.471 -0.879 -2.039
H -3.408 -1.086 0.648
H 0.668 -3.521 -1.741
H -3.181 -0.213 2.177
H -1.209 2.977 -0.235

Frequencies (harmonic, cm-1): 20, 29, 35, 58, 70, 81, 117, 134, 172, 178, 199, 218, 228, 254, 269, 322, 356, 372, 396, 458, 487, 545, 574, 614, 641, 689, 720, 734, 747, 813, 834, 842, 888, 905, 931, 949, 967, 980, 996, 1010, 1026, 1044, 1062, 1110, 1175, 1214, 1226, 1259, 1312, 1318, 1326, 1338, 1352, 1402, 1412, 1456, 1466, 1467, 1476, 1477, 1481, 1483, 1496, 1530, 1680, 1694, 1744, 3023, 3024, 3058, 3081, 3098, 3109, 3110, 3126, 3129, 3142, 3151, 3152, 3155, 3181, 3246, 3559, 3625
Zero-point energy: 158.4 kcal/mol
Entropy at 298.15 K (vibrations below 60 cm^-1 counted as 60): 550.0 J/(mol K)
Rotational constants (GHz): 0.927, 0.342, 0.289

C=C[C@@H](N/C=C\P(C)C)NC(C)=O, C9H17N2OP

30
C=C[C@@H](N/C=C\P(C)C)NC(C)=O
H 3.773 -1.491 -0.262
C -1.760 -1.823 2.464
H -2.747 0.634 -0.613
H 2.352 -2.379 0.327
H -0.764 -0.199 -1.316
H 3.220 -2.956 -1.098
H -1.734 -1.153 3.321
C -2.023 2.466 0.190
H 0.514 1.975 0.185
H -2.675 2.448 2.201
H 2.583 0.881 -0.267
P 1.778 -1.079 -1.641
C -1.881 0.990 -0.056
C 1.676 0.435 -0.663
H 3.884 -0.098 -2.451
H -2.520 4.104 1.402
H -1.369 0.650 1.969
H 2.539 0.168 -3.578
N -0.732 0.725 -0.904
H -2.520 -2.583 2.613
N -1.869 0.251 1.193
H 3.312 -1.417 -3.494
C 0.516 1.071 -0.416
C 2.894 -2.064 -0.563
H -0.796 -2.323 2.376
C -2.419 3.031 1.328
C -2.041 -1.104 1.169
C 3.003 -0.553 -2.907
H -1.798 3.079 -0.673
O -2.396 -1.688 0.161

Frequencies (harmonic, cm-1): 18, 28, 38, 48, 69, 77, 109, 130, 172, 180, 199, 217, 219, 250, 261, 286, 385, 440, 456, 474, 528, 542, 604, 621, 647, 690, 709, 725, 751, 776, 794, 830, 890, 902, 926, 949, 968, 978, 988, 1007, 1027, 1043, 1060, 1092, 1158, 1175, 1252, 1257, 1313, 1317, 1326, 1344, 1387, 1398, 1411, 1453, 1465, 1468, 1472, 1476, 1479, 1483, 1495, 1526, 1671, 1694, 1751, 3024, 3026, 3055, 3090, 3111, 3112, 3127, 3128, 3130, 3134, 3153, 3155, 3158, 3180, 3246, 3531, 3622
Zero-point energy: 158.5 kcal/mol
Entropy at 298.15 K (vibrations below 60 cm^-1 counted as 60): 548.9 J/(mol K)
Rotational constants (GHz): 0.949, 0.391, 0.313